Computed electron affinities of radicals (isolated molecules, 298.15 K, ±2 kJ/mol)

radical                       anion                          electron affinity (kJ/mol)
CN(C)COC(=O)N[CH]C(N)=O       CN(C)COC(=O)N[CH-]C(N)=O       145
CN(C)COC(=O)N[CH]C(=O)O       CN(C)COC(=O)N[CH-]C(=O)O       158
CN(C)COC(=O)NCC[O]            CN(C)COC(=O)NCC[O-]            237
CN(C)CNC(=O)O[CH]S(C)(=O)=O   CN(C)CNC(=O)O[CH-]S(C)(=O)=O   241
[CH2]S(=O)(=O)COC(=O)NCN(C)C  [CH2-]S(=O)(=O)COC(=O)NCN(C)C  246
CN(C)C[N]C(=O)OCN(C)C         CN(C)C[N-]C(=O)OCN(C)C         264
CN(C)COC(=O)[N]CCO            CN(C)COC(=O)[N-]CCO            294
CN(C)C[N]C(=O)OCF             CN(C)C[N-]C(=O)OCF             299
CN(C)COC(=O)[N]CC(N)=O        CN(C)COC(=O)[N-]CC(N)=O        314
CN(C)COC(=O)NCC([NH])=O       CN(C)COC(=O)NCC([NH-])=O       318
CN(C)C[N]C(=O)OCS(C)(=O)=O    CN(C)C[N-]C(=O)OCS(C)(=O)=O    337
CN(C)COC(=O)[N]CC(=O)O        CN(C)COC(=O)[N-]CC(=O)O        346
CN(C)COC(=O)NCC([O])=O        CN(C)COC(=O)NCC(=O)[O-]        385